**Enthalpies of isomers (calculated, gas phase, 298.15 K, machine-learned potential, ±0.3 kcal/mol)**

C11H10F3N

{"isomer": "Nc1ccc(/C=C/C=C/C(F)(F)F)cc1", "relative_enthalpy_kcal_per_mol": 0.0}
{"isomer": "Nc1ccc(/C=C/C=C\\C(F)(F)F)cc1", "relative_enthalpy_kcal_per_mol": 2.5}
{"isomer": "Nc1ccc(/C=C\\C=C\\C(F)(F)F)cc1", "relative_enthalpy_kcal_per_mol": 2.6}
{"isomer": "Nc1ccc(/C=C\\C=C/C(F)(F)F)cc1", "relative_enthalpy_kcal_per_mol": 4.9}

C7H7FO

{"isomer": "OCc1cccc(F)c1", "relative_enthalpy_kcal_per_mol": 0.0}
{"isomer": "FCOc1ccccc1", "relative_enthalpy_kcal_per_mol": 2.0}
{"isomer": "COc1ccccc1F", "relative_enthalpy_kcal_per_mol": 9.2}
{"isomer": "Fc1ccc(C2CC2)o1", "relative_enthalpy_kcal_per_mol": 33.6}

C5H8O

{"isomer": "C=C(C)C(C)=O", "relative_enthalpy_kcal_per_mol": 0.0}
{"isomer": "CC(C)=CC=O", "relative_enthalpy_kcal_per_mol": 4.1}
{"isomer": "C=C/C=C(/C)O", "relative_enthalpy_kcal_per_mol": 10.4}
{"isomer": "C=CCC(=C)O", "relative_enthalpy_kcal_per_mol": 16.2}
{"isomer": "C=C(C)[C@H]1CO1", "relative_enthalpy_kcal_per_mol": 30.5}
{"isomer": "CC=C=CCO", "relative_enthalpy_kcal_per_mol": 32.4}